## Bond dissociation enthalpy by substituent (calculated, gas phase, 298.15 K, machine-learned potential, ±0.02 eV)

substituent: molecule | product | bond dissociation enthalpy (eV)
trifluoromethyl: O=CCC(=O)C(F)(F)F | [CH]=O + [CH2]C(=O)C(F)(F)F | 3.190
carboxy: O=CCC(=O)C(=O)O | [CH]=O + [CH2]C(=O)C(=O)O | 3.194
H: O=CCC=O | [CH]=O + [CH2]C=O | 3.209
dihydroxyboryl: O=CCC(=O)B(O)O | [CH]=O + [CH2]C(=O)B(O)O | 3.210
methylsulfonyl: CS(=O)(=O)C(=O)CC=O | [CH2]C(=O)S(C)(=O)=O + [CH]=O | 3.226
difluoromethyl: O=CCC(=O)C(F)F | [CH]=O + [CH2]C(=O)C(F)F | 3.226
formyl: O=CCC(=O)C=O | [CH]=O + [CH2]C(=O)C=O | 3.229
ethynyl: C#CC(=O)CC=O | C#CC([CH2])=O + [CH]=O | 3.239
methoxycarbonyl: COC(=O)C(=O)CC=O | [CH2]C(=O)C(=O)OC + [CH]=O | 3.241
oxiranyl: O=CCC(=O)C1CO1 | [CH]=O + [CH2]C(=O)C1CO1 | 3.257
silyl: O=CCC(=O)[SiH3] | [CH]=O + [CH2]C(=O)[SiH3] | 3.264
propynyl: CC#CC(=O)CC=O | [CH2]C(=O)C#CC + [CH]=O | 3.267
2-furyl: O=CCC(=O)c1ccco1 | [CH]=O + [CH2]C(=O)c1ccco1 | 3.272
bromo: O=CCC(=O)Br | [CH]=O + [CH2]C(=O)Br | 3.277
4-pyridyl: O=CCC(=O)c1ccncc1 | [CH]=O + [CH2]C(=O)c1ccncc1 | 3.284
4-nitrophenyl: O=CCC(=O)c1ccc([N+](=O)[O-])cc1 | [CH]=O + [CH2]C(=O)c1ccc([N+](=O)[O-])cc1 | 3.287
allyl: C=CCC(=O)CC=O | [CH2]C(=O)CC=C + [CH]=O | 3.289
dimethylphosphino: CP(C)C(=O)CC=O | [CH2]C(=O)P(C)C + [CH]=O | 3.290
chloromethyl: O=CCC(=O)CCl | [CH]=O + [CH2]C(=O)CCl | 3.298
cyanomethyl: N#CCC(=O)CC=O | [CH2]C(=O)CC#N + [CH]=O | 3.298
4-(trifluoromethyl)phenyl: O=CCC(=O)c1ccc(C(F)(F)F)cc1 | [CH]=O + [CH2]C(=O)c1ccc(C(F)(F)F)cc1 | 3.299
methoxymethyl: COCC(=O)CC=O | [CH2]C(=O)COC + [CH]=O | 3.308
methylsulfinyl: CS(=O)C(=O)CC=O | [CH2]C(=O)S(C)=O + [CH]=O | 3.310
mercapto: O=CCC(=O)S | [CH]=O + [CH2]C(=O)S | 3.311
4-chlorophenyl: O=CCC(=O)c1ccc(Cl)cc1 | [CH]=O + [CH2]C(=O)c1ccc(Cl)cc1 | 3.313
fluoro: O=CCC(=O)F | [CH]=O + [CH2]C(=O)F | 3.314
cyclobutyl: O=CCC(=O)C1CCC1 | [CH]=O + [CH2]C(=O)C1CCC1 | 3.317
phenyl: O=CCC(=O)c1ccccc1 | [CH]=O + [CH2]C(=O)c1ccccc1 | 3.319
4-fluorophenyl: O=CCC(=O)c1ccc(F)cc1 | [CH]=O + [CH2]C(=O)c1ccc(F)cc1 | 3.321
vinyl: C=CC(=O)CC=O | [CH2]C(=O)C=C + [CH]=O | 3.324
methylthio: CSC(=O)CC=O | [CH2]C(=O)SC + [CH]=O | 3.328
isopropenyl: C=C(C)C(=O)CC=O | [CH2]C(=O)C(=C)C + [CH]=O | 3.329
benzyl: O=CCC(=O)Cc1ccccc1 | [CH]=O + [CH2]C(=O)Cc1ccccc1 | 3.338
carboxymethyl: O=CCC(=O)CC(=O)O | [CH]=O + [CH2]C(=O)CC(=O)O | 3.343
4-methoxyphenyl: COc1ccc(C(=O)CC=O)cc1 | [CH2]C(=O)c1ccc(OC)cc1 + [CH]=O | 3.344
4-aminophenyl: Nc1ccc(C(=O)CC=O)cc1 | [CH2]C(=O)c1ccc(N)cc1 + [CH]=O | 3.353
phenoxy: O=CCC(=O)Oc1ccccc1 | [CH]=O + [CH2]C(=O)Oc1ccccc1 | 3.370
methoxy: COC(=O)CC=O | [CH2]C(=O)OC + [CH]=O | 3.372
acetoxy: CC(=O)OC(=O)CC=O | [CH2]C(=O)OC(C)=O + [CH]=O | 3.372
dimethylamino: CN(C)C(=O)CC=O | [CH2]C(=O)N(C)C + [CH]=O | 3.459